**Calculated heats of reaction (isolated molecules, 298.15 K, machine-learned potential, ±4 kJ/mol)**

| reaction | type | ΔH (kJ/mol) |
| --- | --- | --- |
| C#Cc1cc(C(F)(F)F)cc(CO)n1 + ClCl (chlorine) → C#Cc1cc(C(F)(F)F)cc(C(O)Cl)n1 + Cl (hydrogen chloride) | chlorination of a saturated carbon | -137 |
| C#Cc1cc(C(F)(F)F)cc(CO)n1 + O[N+](=O)[O-] (nitric acid) → C#Cc1cc(C(F)(F)F)c([N+](=O)[O-])c(CO)n1 + O (water) | nitration of the aromatic ring with nitric acid | -79 |
| C#Cc1cc(C(F)(F)F)cc(CO)n1 + ClCl (chlorine) → C#Cc1nc(CO)cc(C(F)(F)F)c1Cl + Cl (hydrogen chloride) | chlorination of the aromatic ring | -102 |
| C#Cc1cc(C(F)(F)F)cc(CO)n1 → C#Cc1cc(C(F)(F)F)cc(C=O)n1 + [H][H] (hydrogen) | loss of hydrogen from the alcohol | 77 |
| C#Cc1cc(C(F)(F)F)cc(CO)n1 + C (methane) → C#Cc1cc(C)cc(CO)n1 + FC(F)F (fluoroform) | exchange of groups with methane | 8 |
| C#Cc1cc(C(F)(F)F)cc(CO)n1 + [H][H] (hydrogen) → C=Cc1cc(C(F)(F)F)cc(CO)n1 | hydrogenation of the C#C bond to C=C | -187 |
| C#Cc1cc(C(F)(F)F)cc(CO)n1 + O[N+](=O)[O-] (nitric acid) → C#Cc1nc(CO)cc(C(F)(F)F)c1[N+](=O)[O-] + O (water) | nitration of the aromatic ring with nitric acid | -74 |
| O=P(O)(O)Oc1ccc(-c2ccccc2)cc1 + O (water) → O=P(O)(O)O (phosphoric acid) + Oc1ccc(-c2ccccc2)cc1 | hydrolysis of the phosphate | -3 |
| O=P(O)(O)Oc1ccc(-c2ccccc2)cc1 + ClCl (chlorine) → O=P(O)(O)Oc1ccc(-c2ccccc2)cc1Cl + Cl (hydrogen chloride) | chlorination of the aromatic ring | -116 |
| O=P(O)(O)Oc1ccc(-c2ccccc2)cc1 + O[N+](=O)[O-] (nitric acid) → O=[N+]([O-])c1cc(-c2ccccc2)ccc1OP(=O)(O)O + O (water) | nitration of the aromatic ring with nitric acid | -118 |
| O=P(O)(O)Oc1ccc(-c2ccccc2)cc1 + O[N+](=O)[O-] (nitric acid) → O=[N+]([O-])c1ccc(-c2ccc(OP(=O)(O)O)cc2)cc1 + O (water) | nitration of the aromatic ring with nitric acid | -128 |
| O=P(O)(O)Oc1ccc(-c2ccccc2)cc1 + ClCl (chlorine) → O=P(O)(O)Oc1ccc(-c2ccccc2Cl)cc1 + Cl (hydrogen chloride) | chlorination of the aromatic ring | -116 |